Relaxed molecules, computed positions (Å). Atoms in the order of the SMILES, hydrogens last

CN(C)/C=C(\c1cccs1)C1CC1:

Double bond: C4=C5
Aromatic bonds: C6:C7, C6:S10, C7:C8, C8:C9, C9:S10

C1: at (-1.710, -0.910, 1.414)
N2: at (-0.275, -1.041, 1.637)
C3: at (0.023, -2.207, 2.449)
C4: at (0.516, -0.975, 0.482)
C5: at (0.615, 0.051, -0.391)
C6: at (0.009, 1.367, -0.196)
C7: at (-0.416, 1.980, 0.961)
C8: at (-0.889, 3.300, 0.753)
C9: at (-0.825, 3.679, -0.559)
S10: at (-0.185, 2.437, -1.542)
C11: at (1.438, -0.103, -1.623)
C12: at (0.759, -0.404, -2.939)
C13: at (1.646, -1.430, -2.293)
H14: at (-2.119, -1.801, 0.921)
H15: at (-1.921, -0.043, 0.798)
H16: at (-2.212, -0.783, 2.372)
H17: at (-0.523, -2.139, 3.389)
H18: at (-0.261, -3.144, 1.951)
H19: at (1.087, -2.237, 2.674)
H20: at (1.135, -1.847, 0.295)
H21: at (-0.369, 1.490, 1.921)
H22: at (-1.258, 3.940, 1.540)
H23: at (-1.119, 4.618, -0.995)
H24: at (2.267, 0.591, -1.695)
H25: at (-0.305, -0.583, -2.904)
H26: at (1.113, 0.107, -3.822)
H27: at (1.168, -2.299, -1.868)
H28: at (2.613, -1.613, -2.735)

COc1ccc([C@@H](F)Cc2ccncc2)cc1:

Aromatic bonds: C3:C4, C3:C17, C4:C5, C5:C6, C6:C16, C10:C11, C10:C15, C11:C12, C12:N13, N13:C14, C14:C15, C16:C17

C1: at (0.152, 4.279, 1.594)
O2: at (-0.687, 3.841, 0.542)
C3: at (-0.901, 2.504, 0.444)
C4: at (-0.387, 1.558, 1.325)
C5: at (-0.678, 0.209, 1.124)
C6: at (-1.458, -0.209, 0.058)
C7: at (-1.677, -1.669, -0.196)
F8: at (-2.997, -1.890, -0.588)
C9: at (-0.784, -2.225, -1.304)
C10: at (0.667, -2.120, -0.936)
C11: at (1.283, -3.095, -0.156)
C12: at (2.609, -2.924, 0.224)
N13: at (3.349, -1.865, -0.115)
C14: at (2.753, -0.938, -0.869)
C15: at (1.433, -1.017, -1.297)
C16: at (-1.972, 0.752, -0.818)
C17: at (-1.703, 2.094, -0.626)
H18: at (0.231, 5.355, 1.484)
H19: at (1.145, 3.832, 1.516)
H20: at (-0.278, 4.041, 2.567)
H21: at (0.226, 1.848, 2.164)
H22: at (-0.274, -0.524, 1.811)
H23: at (-1.517, -2.233, 0.725)
H24: at (-0.990, -1.666, -2.218)
H25: at (-1.063, -3.266, -1.470)
H26: at (0.742, -3.979, 0.153)
H27: at (3.102, -3.672, 0.832)
H28: at (3.361, -0.084, -1.139)
H29: at (1.007, -0.221, -1.892)
H30: at (-2.595, 0.443, -1.645)
H31: at (-2.101, 2.849, -1.290)